## Computed reaction enthalpies from bond strengths (gas phase, 298.15 K, bond dissociation enthalpies in kcal/mol, ±0.5 kcal/mol)

[O-][N+]#CC1CC1 + chloromethane, CCl → methane, C + [O-][N+]#CC1(Cl)CC1: ΔH -0.4 kcal/mol
  broken: H-C in [O-][N+]#CC1CC1 97.7, C-Cl in chloromethane, CCl 83.6
  formed: H-C in methane, C 104.7, C-Cl in [O-][N+]#CC1(Cl)CC1 77.0

O=C(O)CC=Cc1cccc(CO)c1 + chloromethane, CCl → COC(=O)CC=Cc1cccc(CO)c1 + hydrogen chloride, Cl: ΔH 1.7 kcal/mol
  broken: O-H in O=C(O)CC=Cc1cccc(CO)c1 109.7, C-Cl in chloromethane, CCl 83.6
  formed: O-C in COC(=O)CC=Cc1cccc(CO)c1 88.6, H-Cl in hydrogen chloride, Cl 103.0